**Electron affinities of radicals, calculated (gas phase, 298.15 K, from a machine-learned potential, ±1.9 kJ/mol)**

radical         anion            electron affinity (kJ/mol)
CC1CCCC([O])C1  CC1CCCC([O-])C1  189